Relaxed molecules: calculated positions (bohr); atoms in the order of the SMILES, hydrogens last

atom x y z
C1 0.221 -3.812 6.830
O2 -0.256 -2.197 4.761
C3 1.835 -2.054 3.140
C4 1.264 -0.365 0.906
O5 2.918 0.081 -0.616
C6 -1.369 0.680 0.630
C7 -1.557 2.298 -1.726
C8 -1.078 0.741 -4.073
O9 -1.730 -1.435 -4.256
C10 0.333 2.006 -6.247
C11 -0.465 4.611 -6.676
N12 -1.147 6.666 -6.962
H13 0.669 -5.724 6.187
H14 1.792 -3.109 7.972
H15 -1.482 -3.861 7.970
H16 2.341 -3.920 2.394
H17 3.501 -1.294 4.107
H18 -1.843 1.736 2.333
H19 -2.679 -0.910 0.562
H20 -3.446 3.113 -1.901
H21 -0.229 3.868 -1.655
H22 2.330 1.996 -5.729
H23 0.081 0.885 -7.949

Bonds of each atom but hydrogen, with their lengths:
C1: O2 2.668, H13 2.066, H14 2.066, H15 2.050
O2: C1 2.668, C3 2.650
C3: O2 2.650, C4 2.858, H16 2.072, H17 2.071
C4: C3 2.858, O5 2.292, C6 2.846
O5: C4 2.292
C6: C4 2.846, C7 2.864, H18 2.059, H19 2.061
C7: C6 2.864, C8 2.857, H20 2.065, H21 2.058
C8: C7 2.857, O9 2.279, C10 2.884
O9: C8 2.279
C10: C8 2.884, C11 2.758, H22 2.063, H23 2.054
C11: C10 2.758, N12 2.184
N12: C11 2.184

Double bonds: C4=O5, C8=O9
Triple bond: C11#N12

SMILES: COCC(=O)CCC(=O)CC#N

---

atom x y z
C1 0.866 -8.406 1.729
C2 0.359 -5.834 0.639
O3 -0.850 -4.233 1.731
C4 1.466 -5.347 -1.975
N5 1.590 -2.701 -2.603
C6 -0.623 -1.583 -3.771
C7 3.387 -1.360 -1.326
O8 4.897 -2.434 0.057
C9 3.470 1.477 -1.698
C10 1.345 2.843 -0.367
C11 0.231 4.967 -1.455
C12 -1.704 6.250 -0.231
C13 -2.585 5.442 2.119
C14 -4.643 6.863 3.466
C15 -1.476 3.308 3.191
C16 0.463 2.021 1.973
H17 0.503 -9.876 0.332
H18 2.860 -8.514 2.236
H19 -0.288 -8.705 3.397
H20 3.350 -6.173 -2.056
H21 0.281 -6.313 -3.363
H22 -2.185 -1.441 -2.432
H23 -1.195 -2.754 -5.363
H24 -0.194 0.292 -4.478
H25 5.288 2.070 -0.941
H26 3.446 1.941 -3.707
H27 0.877 5.619 -3.286
H28 -2.546 7.891 -1.116
H29 -6.089 7.504 2.152
H30 -3.882 8.529 4.415
H31 -5.542 5.686 4.893
H32 -2.150 2.628 5.000
H33 1.265 0.351 2.835

Bonds of each atom but hydrogen, with their lengths:
C1: C2 2.839, H17 2.060, H18 2.060, H19 2.050
C2: C1 2.839, O3 2.284, C4 2.880
O3: C2 2.284
C4: C2 2.880, N5 2.722, H20 2.059, H21 2.065
N5: C4 2.722, C6 2.741, C7 2.580
C6: N5 2.741, H22 2.062, H23 2.057, H24 2.049
C7: N5 2.580, O8 2.312, C9 2.862
O8: C7 2.312
C9: C7 2.862, C10 2.855, H25 2.057, H26 2.062
C10: C9 2.855, C11 2.634, C16 2.632
C11: C10 2.634, C12 2.625, H27 2.048
C12: C11 2.625, C13 2.637, H28 2.046
C13: C12 2.637, C14 2.841, C15 2.633
C14: C13 2.841, H29 2.056, H30 2.063, H31 2.057
C15: C13 2.633, C16 2.627, H32 2.047
C16: C10 2.632, C15 2.627, H33 2.043

Double bonds: C2=O3, C7=O8
Aromatic bonds: C10:C11, C10:C16, C11:C12, C12:C13, C13:C15, C15:C16

SMILES: CC(=O)CN(C)C(=O)Cc1ccc(C)cc1

---

atom x y z
C1 5.338 -12.028 1.608
S2 4.067 -10.396 4.308
O3 1.352 -11.053 4.449
C4 4.280 -7.327 2.993
C5 2.165 -5.979 2.651
C6 2.123 -3.424 1.690
C7 -0.039 -2.118 1.338
C8 -0.118 0.427 0.371
C9 -2.292 1.699 -0.003
C10 -2.543 4.263 -0.985
C11 -4.969 5.219 -1.432
C12 -5.332 7.634 -2.387
C13 -3.225 9.103 -2.884
N14 -3.576 11.659 -3.891
O15 -5.739 12.361 -4.300
O16 -1.684 12.932 -4.264
C17 -0.786 8.235 -2.452
C18 -0.460 5.819 -1.508
H19 7.264 -11.383 1.271
H20 5.330 -14.030 2.063
H21 4.128 -11.643 -0.008
H22 6.165 -6.610 2.639
H23 0.382 -6.881 3.120
H24 3.918 -2.542 1.234
H25 -1.826 -3.010 1.796
H26 1.683 1.297 -0.072
H27 -4.053 0.746 0.443
H28 -6.592 4.045 -1.032
H29 -7.193 8.381 -2.742
H30 0.800 9.450 -2.853
H31 1.435 5.147 -1.163

Bonds of each atom but hydrogen, with their lengths:
C1: S2 3.401, H19 2.059, H20 2.053, H21 2.055
S2: C1 3.401, O3 2.797, C4 3.346
O3: S2 2.797
C4: S2 3.346, C5 2.531, H22 2.048
C5: C4 2.531, C6 2.730, H23 2.052
C6: C5 2.730, C7 2.550, H24 2.051
C7: C6 2.550, C8 2.724, H25 2.049
C8: C7 2.724, C9 2.546, H26 2.049
C9: C8 2.546, C10 2.757, H27 2.051
C10: C9 2.757, C11 2.646, C18 2.652
C11: C10 2.646, C12 2.622, H28 2.043
C12: C11 2.622, C13 2.616, H29 2.037
C13: C12 2.616, N14 2.770, C17 2.625
N14: C13 2.770, O15 2.311, O16 2.311
O15: N14 2.311
O16: N14 2.311
C17: C13 2.625, C18 2.614, H30 2.038
C18: C10 2.652, C17 2.614, H31 2.040

Double bonds: S2=O3, C4=C5, C6=C7, C8=C9, N14=O15
Aromatic bonds: C10:C11, C10:C18, C11:C12, C12:C13, C13:C17, C17:C18

C4=C5 E: S2 and C6 on opposite sides
C6=C7 E: C5 and C8 on opposite sides
C8=C9 E: C7 and C10 on opposite sides

SMILES: C[S@](=O)/C=C/C=C/C=C/c1ccc([N+](=O)[O-])cc1

---

atom x y z
O1 -1.222 7.672 -3.780
N2 -0.898 5.663 -4.875
O3 -1.036 5.376 -7.164
C4 -0.304 3.439 -3.334
C5 0.129 1.150 -4.529
C6 0.687 -0.943 -3.051
C7 0.812 -0.760 -0.421
C8 1.415 -3.053 1.098
C9 2.702 -2.848 3.630
C10 0.328 -3.400 3.707
C11 -2.043 -3.902 5.060
F12 -1.693 -3.742 7.640
C13 0.361 1.579 0.718
C14 -0.197 3.691 -0.727
H15 0.027 1.034 -6.559
H16 1.032 -2.746 -3.949
H17 1.757 -4.725 -0.046
H18 4.446 -2.417 4.573
H19 -2.736 -5.792 4.616
H20 -3.478 -2.527 4.510
H21 0.458 1.747 2.753
H22 -0.547 5.511 0.124

Bonds of each atom but hydrogen, with their lengths:
O1: N2 2.311
N2: O1 2.311, O3 2.311, C4 2.770
O3: N2 2.311
C4: N2 2.770, C5 2.618, C14 2.621
C5: C4 2.618, C6 2.622, H15 2.036
C6: C5 2.622, C7 2.639, H16 2.044
C7: C6 2.639, C8 2.816, C13 2.640
C8: C7 2.816, C9 2.848, C10 2.848, H17 2.055
C9: C8 2.848, C10 2.439, H18 2.029
C10: C8 2.848, C9 2.439, C11 2.776
C11: C10 2.776, F12 2.609, H19 2.061, H20 2.062
F12: C11 2.609
C13: C7 2.640, C14 2.619, H21 2.044
C14: C4 2.621, C13 2.619, H22 2.039

Double bonds: O1=N2, C9=C10
Aromatic bonds: C4:C5, C4:C14, C5:C6, C6:C7, C7:C13, C13:C14

SMILES: O=[N+]([O-])c1ccc([C@H]2C=C2CF)cc1

---

atom x y z
C1 3.062 -2.040 8.055
O2 1.942 -3.420 6.060
C3 0.964 -2.060 4.111
C4 -0.115 -3.475 2.160
C5 -1.175 -2.267 0.101
C6 -1.174 0.370 -0.072
C7 -2.342 1.683 -2.305
C8 -5.098 1.034 -2.707
O9 -1.057 0.937 -4.609
C10 1.165 2.096 -5.054
C11 2.404 1.039 -7.373
O12 2.018 3.748 -3.741
C13 -0.066 1.749 1.860
C14 0.995 0.563 3.963
H15 3.709 -3.435 9.411
H16 4.669 -0.934 7.387
H17 1.695 -0.786 8.954
H18 -0.099 -5.512 2.308
H19 -1.993 -3.386 -1.401
H20 -2.098 3.715 -2.085
H21 -5.332 -0.988 -3.003
H22 -6.184 1.578 -1.047
H23 -5.834 2.027 -4.349
H24 1.069 0.985 -8.933
H25 3.000 -0.891 -6.988
H26 4.034 2.181 -7.855
H27 0.005 3.787 1.721
H28 1.839 1.698 5.432

Bonds of each atom but hydrogen, with their lengths:
C1: O2 2.672, H15 2.050, H16 2.062, H17 2.061
O2: C1 2.672, C3 2.570
C3: O2 2.570, C4 2.641, C14 2.627
C4: C3 2.641, C5 2.612, H18 2.042
C5: C4 2.612, C6 2.643, H19 2.044
C6: C5 2.643, C7 2.842, C13 2.620
C7: C6 2.842, C8 2.860, O9 2.742, H20 2.058
C8: C7 2.860, H21 2.057, H22 2.057, H23 2.055
O9: C7 2.742, C10 2.545
C10: O9 2.545, C11 2.834, O12 2.276
C11: C10 2.834, H24 2.054, H25 2.056, H26 2.048
O12: C10 2.276
C13: C6 2.620, C14 2.637, H27 2.044
C14: C3 2.627, C13 2.637, H28 2.039

Double bond: C10=O12
Aromatic bonds: C3:C4, C3:C14, C4:C5, C5:C6, C6:C13, C13:C14

C7 [C@H]: H20, C8, O9 anticlockwise seen from C6

SMILES: COc1ccc([C@H](C)OC(C)=O)cc1

---

atom x y z
C1 3.836 -2.041 4.804
C2 1.378 -1.647 5.181
C3 -0.721 -2.593 3.526
C4 0.116 -4.268 1.389
C5 -1.474 -4.432 -0.956
C6 1.052 -3.129 -1.062
C7 1.264 -0.358 -1.362
C8 -0.492 1.048 -2.473
O9 -0.148 3.637 -2.632
C10 -1.994 4.987 -3.798
C11 -1.404 7.752 -3.697
O12 -3.844 4.058 -4.729
H13 5.231 -1.287 6.089
H14 4.517 -3.122 3.207
H15 0.798 -0.546 6.810
H16 -1.742 -0.968 2.760
H17 -2.088 -3.609 4.698
H18 1.064 -5.987 1.964
H19 -1.660 -6.235 -1.891
H20 -3.146 -3.261 -1.013
H21 2.549 -4.191 -1.968
H22 2.942 0.560 -0.630
H23 -2.225 0.356 -3.293
H24 0.588 8.081 -4.073
H25 -1.813 8.442 -1.801
H26 -2.580 8.747 -5.046

Bonds of each atom but hydrogen, with their lengths:
C1: C2 2.518, H13 2.041, H14 2.045
C2: C1 2.518, C3 2.835, H15 2.050
C3: C2 2.835, C4 2.841, H16 2.066, H17 2.067
C4: C3 2.841, C5 2.838, C6 2.860, H18 2.046
C5: C4 2.838, C6 2.844, H19 2.040, H20 2.042
C6: C4 2.860, C5 2.844, C7 2.795, H21 2.047
C7: C6 2.795, C8 2.509, H22 2.048
C8: C7 2.509, O9 2.617, H23 2.038
O9: C8 2.617, C10 2.567
C10: O9 2.567, C11 2.829, O12 2.270
C11: C10 2.829, H24 2.054, H25 2.059, H26 2.048
O12: C10 2.270

Double bonds: C1=C2, C7=C8, C10=O12

C7=C8 E: C6 and O9 on opposite sides

SMILES: C=CC[C@H]1C[C@H]1/C=C/OC(C)=O